## Calculated geometry and vibrations (isolated molecules, Å, at the energy minimum)

### O=C(Cc1ccc(C(F)(F)F)cc1)/N=C\F, C10H7F4NO

Frequencies (harmonic, cm-1): 4, 23, 33, 41, 70, 116, 147, 169, 231, 273, 315, 324, 405, 412, 418, 444, 511, 548, 585, 603, 632, 646, 704, 737, 757, 784, 815, 845, 857, 883, 952, 966, 978, 994, 1039, 1091, 1099, 1122, 1147, 1180, 1207, 1208, 1227, 1252, 1313, 1338, 1351, 1359, 1389, 1450, 1476, 1560, 1631, 1669, 1761, 1796, 3070, 3138, 3185, 3186, 3213, 3213, 3220
Zero-point energy: 4.284 eV
Entropy at 298.15 K (vibrations below 60 cm^-1 counted as 60): 504.5 J/(mol K)
Rotational constants (GHz): 1.192, 0.267, 0.256

23
O=C(Cc1ccc(C(F)(F)F)cc1)/N=C\F
O -3.4553 1.4167 -1.1130
C -2.4692 1.6158 -0.4557
C -1.1024 1.9183 -1.0351
C -0.1174 0.8375 -0.6730
C -0.1436 -0.3812 -1.3507
C 0.7229 -1.4048 -0.9969
C 1.6232 -1.2143 0.0463
C 2.5942 -2.3007 0.3992
F 2.9537 -2.2511 1.6862
F 3.7213 -2.2081 -0.3220
F 2.0883 -3.5169 0.1714
C 1.6619 -0.0051 0.7291
C 0.7905 1.0150 0.3681
N -2.5075 1.6780 0.9587
C -2.4792 0.6493 1.6611
F -2.3889 -0.5903 1.1715
H -1.2232 1.9986 -2.1126
H -0.7690 2.8769 -0.6380
H -0.8545 -0.5308 -2.1523
H 0.6943 -2.3492 -1.5201
H 2.3643 0.1373 1.5370
H 0.8173 1.9566 0.8999
H -2.5218 0.6526 2.7410

### C[C@@H](n1ccnn1)[C@@]1([N+](=O)[O-])CO[C@@H]2CSC[C@@H]21, C10H14N4O3S

Frequencies (harmonic, cm-1): 17, 43, 52, 64, 82, 102, 115, 154, 174, 215, 242, 265, 287, 301, 319, 352, 364, 440, 479, 538, 551, 642, 662, 686, 708, 722, 750, 761, 775, 788, 816, 826, 862, 880, 893, 927, 945, 956, 984, 1002, 1020, 1043, 1050, 1081, 1092, 1102, 1110, 1135, 1140, 1164, 1185, 1195, 1212, 1220, 1252, 1265, 1281, 1283, 1292, 1337, 1342, 1348, 1370, 1385, 1393, 1400, 1412, 1429, 1484, 1496, 1496, 1506, 1514, 1526, 1539, 1596, 3055, 3057, 3061, 3063, 3082, 3090, 3107, 3123, 3135, 3138, 3139, 3150, 3280, 3303
Zero-point energy: 6.895 eV
Entropy at 298.15 K (vibrations below 60 cm^-1 counted as 60): 538.1 J/(mol K)
Rotational constants (GHz): 0.542, 0.357, 0.289

32
C[C@@H](n1ccnn1)[C@@]1([N+](=O)[O-])CO[C@@H]2CSC[C@@H]21
C 2.5354 1.1589 -0.0145
C 1.0287 0.9813 0.0871
N 0.3576 1.5788 -1.0514
C 0.5782 1.4530 -2.3789
C -0.4053 2.2142 -2.9556
N -1.1695 2.7604 -1.9727
N -0.7083 2.3737 -0.8205
C 0.5940 -0.4826 0.3503
N 1.4654 -1.3838 -0.4771
O 2.4060 -1.9354 0.0705
O 1.2033 -1.4591 -1.6693
C 0.7117 -0.8020 1.8447
O -0.5448 -0.4472 2.4007
C -1.5002 -0.1618 1.3632
C -2.8295 -0.8370 1.6683
S -2.9510 -2.3385 0.6417
C -1.2431 -2.2266 0.0587
C -0.8887 -0.7394 0.0908
H 2.9360 0.6702 -0.9021
H 3.0295 0.7310 0.8548
H 2.7711 2.2188 -0.0679
H 0.6504 1.5468 0.9388
H 1.3649 0.8472 -2.7857
H -0.6041 2.3998 -3.9947
H 1.4979 -0.2266 2.3326
H 0.9152 -1.8610 1.9985
H -1.6280 0.9197 1.2910
H -2.8722 -1.0825 2.7266
H -3.6632 -0.1863 1.4169
H -1.1894 -2.6311 -0.9483
H -0.5876 -2.8112 0.7048
H -1.2605 -0.2418 -0.8013

### C[C@@H](n1ccnn1)[C@]1([N+](=O)[O-])CO[C@@H]2CSC[C@@H]21, C10H14N4O3S

Frequencies (harmonic, cm-1): 24, 47, 66, 69, 79, 98, 122, 158, 173, 231, 244, 258, 274, 318, 322, 336, 369, 428, 485, 542, 566, 649, 663, 686, 688, 711, 736, 755, 773, 786, 814, 840, 869, 878, 888, 898, 950, 954, 995, 1004, 1028, 1040, 1044, 1076, 1081, 1096, 1108, 1134, 1141, 1173, 1177, 1204, 1213, 1221, 1245, 1264, 1280, 1285, 1296, 1330, 1339, 1344, 1361, 1378, 1382, 1404, 1407, 1428, 1483, 1491, 1496, 1506, 1513, 1526, 1531, 1600, 3036, 3052, 3059, 3068, 3083, 3107, 3118, 3126, 3133, 3140, 3144, 3146, 3281, 3305
Zero-point energy: 6.892 eV
Entropy at 298.15 K (vibrations below 60 cm^-1 counted as 60): 537.2 J/(mol K)
Rotational constants (GHz): 0.723, 0.277, 0.250

32
C[C@@H](n1ccnn1)[C@]1([N+](=O)[O-])CO[C@@H]2CSC[C@@H]21
C 1.0870 0.7054 -2.0910
C 1.0194 0.4243 -0.5994
N 1.6438 1.4889 0.1683
C 1.5620 2.8346 0.0643
C 2.3945 3.2987 1.0486
N 2.9421 2.2358 1.6966
N 2.4904 1.1417 1.1617
C -0.3950 0.0749 -0.1006
N -1.3545 1.0986 -0.7129
O -1.3329 2.2222 -0.2337
O -2.0304 0.7669 -1.6724
C -0.5565 0.0880 1.4215
O -1.5226 -0.9096 1.7387
C -2.0116 -1.5165 0.5411
C -2.2691 -2.9949 0.7835
S -0.8260 -3.9163 0.1549
C 0.1463 -2.4180 -0.1284
C -0.8754 -1.3295 -0.4604
H 0.6702 -0.1316 -2.6482
H 2.1235 0.8454 -2.3879
H 0.5256 1.5993 -2.3606
H 1.6311 -0.4447 -0.3645
H 0.9347 3.3297 -0.6513
H 2.6298 4.3098 1.3236
H -0.8795 1.0647 1.7751
H 0.3930 -0.1619 1.8959
H -2.9251 -1.0100 0.2177
H -2.4066 -3.1669 1.8480
H -3.1513 -3.3339 0.2467
H 0.7215 -2.1727 0.7643
H 0.8340 -2.6085 -0.9501
H -1.2123 -1.4139 -1.4888

### CN(C)C1=C[C@@H]1[S@](C)=O, C6H11NOS

Frequencies (harmonic, cm-1): 42, 64, 106, 165, 188, 198, 222, 228, 246, 304, 336, 389, 430, 482, 604, 621, 662, 688, 706, 910, 946, 962, 1010, 1032, 1077, 1082, 1102, 1129, 1176, 1193, 1254, 1288, 1324, 1363, 1448, 1451, 1470, 1472, 1492, 1503, 1506, 1523, 1855, 3012, 3024, 3037, 3058, 3101, 3106, 3141, 3142, 3143, 3157, 3312
Zero-point energy: 4.431 eV
Entropy at 298.15 K (vibrations below 60 cm^-1 counted as 60): 430.9 J/(mol K)
Rotational constants (GHz): 2.753, 0.928, 0.818

20
CN(C)C1=C[C@@H]1[S@](C)=O
C -1.7350 0.9655 -1.1693
N -0.3586 0.6573 -1.5253
C -0.1981 -0.2074 -2.6806
C 0.4953 0.4292 -0.5108
C 1.5976 -0.0579 -0.0065
C 0.7288 0.7390 0.9114
S -0.4088 -0.1178 2.0629
C 0.8637 -0.9358 3.0261
O -1.0684 -1.1790 1.2535
H -2.2202 1.4407 -2.0195
H -2.2844 0.0657 -0.8823
H -1.7403 1.6572 -0.3309
H -0.7085 0.2356 -3.5330
H -0.6107 -1.2031 -2.4931
H 0.8597 -0.3000 -2.9131
H 2.4954 -0.6366 -0.0862
H 0.9853 1.7354 1.2717
H 0.3715 -1.5735 3.7555
H 1.4698 -0.1824 3.5277
H 1.4659 -1.5320 2.3420

### COC(=O)[C@@H](CN)Cc1ccccc1, C11H15NO2

Frequencies (harmonic, cm-1): 25, 36, 58, 76, 106, 140, 162, 181, 200, 222, 254, 289, 335, 359, 411, 437, 455, 538, 590, 629, 657, 712, 758, 776, 825, 829, 856, 862, 926, 942, 989, 996, 1005, 1019, 1038, 1046, 1052, 1093, 1100, 1112, 1168, 1177, 1184, 1200, 1202, 1220, 1236, 1257, 1303, 1328, 1334, 1361, 1373, 1416, 1427, 1479, 1487, 1492, 1496, 1506, 1514, 1534, 1633, 1655, 1661, 1789, 2990, 3045, 3058, 3065, 3086, 3100, 3147, 3164, 3177, 3180, 3186, 3195, 3206, 3508, 3597
Zero-point energy: 6.709 eV
Entropy at 298.15 K (vibrations below 60 cm^-1 counted as 60): 497.3 J/(mol K)
Rotational constants (GHz): 1.124, 0.456, 0.386

29
COC(=O)[C@@H](CN)Cc1ccccc1
C -0.1304 -2.9984 -1.0567
O 0.4879 -1.7089 -0.9986
C -0.3409 -0.6901 -1.2499
O -1.5155 -0.8249 -1.4889
C 0.3556 0.6486 -1.1765
C 0.3041 1.3007 -2.5522
N 0.9415 0.4361 -3.5392
C -0.3322 1.5282 -0.1262
C -0.2675 0.9326 1.2535
C 0.8575 1.1230 2.0560
C 0.9425 0.5378 3.3136
C -0.1012 -0.2505 3.7867
C -1.2266 -0.4477 2.9950
C -1.3085 0.1401 1.7368
H 0.6548 -3.7087 -0.8264
H -0.5330 -3.1755 -2.0504
H -0.9337 -3.0623 -0.3274
H 1.3945 0.4781 -0.8874
H -0.7424 1.4212 -2.8337
H 0.7484 2.3001 -2.4787
H 1.9399 0.3914 -3.3824
H 0.8034 0.7951 -4.4734
H 0.1479 2.5083 -0.1302
H -1.3725 1.6664 -0.4238
H 1.6715 1.7392 1.6937
H 1.8197 0.6988 3.9246
H -0.0384 -0.7041 4.7656
H -2.0437 -1.0559 3.3572
H -2.1828 -0.0185 1.1191

### C#CCN(C)C(=O)Cc1ccccc1, C12H13NO

Frequencies (harmonic, cm-1): 22, 32, 46, 63, 114, 127, 150, 215, 260, 291, 304, 347, 404, 410, 423, 468, 525, 582, 607, 631, 642, 670, 707, 722, 740, 798, 846, 863, 924, 933, 955, 969, 991, 1008, 1018, 1040, 1051, 1101, 1138, 1153, 1173, 1200, 1204, 1222, 1257, 1300, 1318, 1340, 1368, 1379, 1443, 1467, 1475, 1486, 1492, 1501, 1533, 1534, 1632, 1653, 1721, 2174, 3033, 3060, 3065, 3099, 3117, 3137, 3166, 3173, 3175, 3186, 3196, 3207, 3462
Zero-point energy: 6.028 eV
Entropy at 298.15 K (vibrations below 60 cm^-1 counted as 60): 487.8 J/(mol K)
Rotational constants (GHz): 1.092, 0.484, 0.423

27
C#CCN(C)C(=O)Cc1ccccc1
C 0.5448 -1.1242 -3.4799
C -0.5260 -1.0910 -2.9281
C -1.8048 -1.0598 -2.2089
N -1.6277 -0.7647 -0.7969
C -0.9152 -1.7691 -0.0315
C -1.7853 0.5358 -0.4038
O -2.2099 1.3923 -1.1633
C -1.3985 0.8884 1.0208
C 0.1014 0.9156 1.2076
C 0.6861 0.3944 2.3598
C 2.0656 0.4283 2.5347
C 2.8778 0.9828 1.5522
C 2.3020 1.5047 0.3984
C 0.9228 1.4721 0.2268
H 1.4822 -1.1441 -3.9776
H -2.2993 -2.0270 -2.3044
H -2.4477 -0.2911 -2.6287
H -1.3494 -2.7445 -0.2482
H -1.0106 -1.5825 1.0316
H 0.1453 -1.7918 -0.2902
H -1.8188 1.8771 1.1956
H -1.8520 0.2015 1.7352
H 0.0578 -0.0439 3.1253
H 2.5037 0.0188 3.4340
H 3.9502 1.0063 1.6832
H 2.9265 1.9379 -0.3701
H 0.4790 1.8778 -0.6736